Proton affinities (calculated, isolated molecules, 298.15 K, ±0.02 eV):

CC(=O)C1CCCC1C=O

| ion formed | atom | proton affinity (eV) |
| --- | --- | --- |
| CC(=[OH+])C1CCCC1C=O | O | 9.133 |

CC(C)(C)c1ccc(OP(=O)(O)O)cc1

| ion formed | atom | proton affinity (eV) |
| --- | --- | --- |
| CC(C)(C)c1ccc(OP(O)(O)=[OH+])cc1 | O | 8.950 |
| CC(C)(C)c1ccc([OH+]P(=O)(O)O)cc1 | O | 7.765 |
| CC(C)(C)c1ccc(OP(=O)(O)[OH2+])cc1 | O | 7.572 |

COc1ccc(C2NC2C(F)(F)F)cc1

| ion formed | atom | proton affinity (eV) |
| --- | --- | --- |
| COc1ccc(C2[NH2+]C2C(F)(F)F)cc1 | N | 9.294 |
| C[OH+]c1ccc(C2NC2C(F)(F)F)cc1 | O | 8.088 |

CS(=O)(=O)OCCC(F)F

| ion formed | atom | proton affinity (eV) |
| --- | --- | --- |
| CS(=O)(=[OH+])OCCC(F)F | O | 8.291 |
| CS(=O)(=O)[OH+]CCC(F)F | O | 7.768 |

O=Cc1coc(C(=O)O)n1

| ion formed | atom | proton affinity (eV) |
| --- | --- | --- |
| O=Cc1coc(C(=O)O)[nH+]1 | N | 8.785 |
| O=C(O)c1nc(C=[OH+])co1 | O | 8.361 |
| O=Cc1coc(C(O)=[OH+])n1 | O | 8.111 |
| O=Cc1coc(C(=O)[OH2+])n1 | O | 7.208 |

CC(C)C1CC(C=O)CCC1=O

| ion formed | atom | proton affinity (eV) |
| --- | --- | --- |
| CC(C)C1CC(C=[OH+])CCC1=O | O | 8.148 |

C[Si](C)(C)C=C=CC(N)=O

| ion formed | atom | proton affinity (eV) |
| --- | --- | --- |
| C[Si](C)(C)C=C=CC(N)=[OH+] | O | 9.542 |

O=C(CC(=O)C1CO1)OC(F)(F)F

| ion formed | atom | proton affinity (eV) |
| --- | --- | --- |
| O=C(CC(=[OH+])C1CO1)OC(F)(F)F | O | 8.449 |
| O=C(CC(=O)C1C[OH+]1)OC(F)(F)F | O | 8.183 |